# Bond dissociation enthalpy by substituent, computed (gas phase, 298.15 K, ±0.6 kcal/mol)

substituent: molecule, product, bond dissociation enthalpy (kcal/mol)
dimethylphosphino: CN(CP(C)C)C(=O)Cc1ccc(C#N)cc1, C[N]CP(C)C + N#Cc1ccc(C[C]=O)cc1, 91.1
H: CN(C)C(=O)Cc1ccc(C#N)cc1, C[N]C + N#Cc1ccc(C[C]=O)cc1, 91.5
cyano: CN(CC#N)C(=O)Cc1ccc(C#N)cc1, C[N]CC#N + N#Cc1ccc(C[C]=O)cc1, 91.9
methylthio: CSCN(C)C(=O)Cc1ccc(C#N)cc1, C[N]CSC + N#Cc1ccc(C[C]=O)cc1, 93.0
oxiranyl: CN(CC1CO1)C(=O)Cc1ccc(C#N)cc1, C[N]CC1CO1 + N#Cc1ccc(C[C]=O)cc1, 93.2
bromo: CN(CBr)C(=O)Cc1ccc(C#N)cc1, C[N]CBr + N#Cc1ccc(C[C]=O)cc1, 93.4
propynyl: CC#CCN(C)C(=O)Cc1ccc(C#N)cc1, CC#CC[N]C + N#Cc1ccc(C[C]=O)cc1, 93.9